Geometry, computed (isolated molecules, Å, at the energy minimum)

C=C(C)c1cccc(/C=N/O[C@@H](C)c2cnns2)c1OC(F)(F)F, C15H14F3N3O2S

38
C15H14F3N3O2S
C -0.641 -4.761 0.690
C -0.477 -4.238 -0.526
C -0.861 -4.973 -1.777
C 0.117 -2.887 -0.705
C 1.226 -2.715 -1.535
C 1.832 -1.473 -1.687
C 1.343 -0.371 -1.009
C 0.221 -0.495 -0.185
C -0.299 0.651 0.565
N 0.073 1.830 0.243
O -0.502 2.771 1.101
C -0.064 4.072 0.712
C -0.864 5.044 1.554
C 1.414 4.222 0.909
C 2.321 4.826 0.081
N 3.602 4.842 0.551
N 3.738 4.276 1.697
S 2.264 3.687 2.271
C -0.378 -1.750 -0.064
O -1.488 -1.868 0.784
C -2.699 -1.719 0.207
F -3.611 -1.950 1.131
F -2.884 -0.485 -0.269
F -2.897 -2.555 -0.809
H -0.363 -4.219 1.582
H -1.060 -5.750 0.813
H -0.006 -5.107 -2.441
H -1.613 -4.410 -2.331
H -1.264 -5.954 -1.537
H 1.633 -3.576 -2.048
H 2.702 -1.374 -2.321
H 1.818 0.595 -1.095
H -0.983 0.491 1.392
H -0.282 4.211 -0.349
H -1.927 4.901 1.372
H -0.591 6.066 1.299
H -0.660 4.882 2.611
H 2.109 5.265 -0.881

Rotational constants (GHz): 0.434, 0.106, 0.092

C=C(C)n1cc(C#N)c(C(=O)C(=O)Nc2nnncc2B(O)O)n1, C12H10BN7O4

34
C12H10BN7O4
C -4.132 -2.930 -2.354
C -3.539 -2.888 -1.162
C -3.717 -3.887 -0.069
N -2.652 -1.816 -0.849
C -2.602 -0.588 -1.411
C -1.550 0.076 -0.818
C -1.203 1.428 -1.079
N -0.969 2.541 -1.293
C -1.028 -0.850 0.128
C 0.068 -0.736 1.121
O 0.084 -1.364 2.153
C 1.225 0.194 0.759
O 1.349 0.619 -0.374
N 2.047 0.444 1.803
C 3.230 1.182 1.718
N 4.162 0.775 2.580
N 5.347 1.357 2.587
N 5.649 2.298 1.714
C 4.705 2.729 0.868
C 3.409 2.239 0.832
B 2.271 2.886 -0.047
O 2.579 3.199 -1.333
O 1.132 3.227 0.614
N -1.716 -1.985 0.095
H -4.832 -3.720 -2.569
H -3.929 -2.208 -3.130
H -4.050 -3.402 0.847
H -4.451 -4.626 -0.375
H -2.775 -4.383 0.153
H -3.307 -0.260 -2.152
H 1.928 -0.133 2.625
H 5.017 3.523 0.203
H 1.851 3.585 -1.825
H 0.403 3.476 0.038

Rotational constants (GHz): 0.581, 0.126, 0.108

C=C([C@@]1(CCO)C[C@@H](S)CCCC[C@H]1C(=O)OC)[Si](C)(C)C, C17H32O3SSi

54
C17H32O3SSi
C 2.563 -0.744 0.228
C 1.530 0.101 0.057
C 0.176 -0.249 0.726
C 0.361 -0.193 2.261
C 0.903 1.118 2.831
O 2.322 1.163 2.878
C -0.908 0.743 0.246
C -2.217 0.891 1.062
S -2.253 2.638 1.605
C -3.483 0.544 0.279
C -3.819 -0.944 0.256
C -2.734 -1.862 -0.303
C -1.602 -2.214 0.686
C -0.175 -1.718 0.358
C 0.113 -2.039 -1.091
O -0.090 -1.319 -2.038
O 0.588 -3.290 -1.217
C 0.827 -3.700 -2.568
Si 1.889 1.656 -0.980
C 0.775 1.823 -2.470
C 3.650 1.528 -1.601
C 1.791 3.213 0.060
H 2.486 -1.657 0.810
H 3.533 -0.556 -0.212
H 1.053 -0.984 2.560
H -0.587 -0.420 2.749
H 0.576 1.227 3.863
H 0.508 1.976 2.281
H 2.644 0.873 2.020
H -0.445 1.729 0.203
H -1.156 0.496 -0.785
H -2.190 0.288 1.967
H -3.415 2.592 2.269
H -4.329 1.070 0.724
H -3.383 0.927 -0.739
H -4.725 -1.068 -0.339
H -4.074 -1.269 1.270
H -3.211 -2.795 -0.604
H -2.330 -1.427 -1.218
H -1.861 -1.879 1.691
H -1.530 -3.300 0.750
H 0.495 -2.353 0.938
H 1.578 -3.062 -3.026
H 1.180 -4.723 -2.503
H -0.090 -3.644 -3.148
H 0.690 0.878 -3.005
H -0.229 2.153 -2.209
H 1.205 2.567 -3.144
H 3.867 2.408 -2.210
H 4.378 1.505 -0.789
H 3.804 0.647 -2.225
H 0.773 3.491 0.334
H 2.372 3.122 0.979
H 2.207 4.041 -0.518

Rotational constants (GHz): 0.252, 0.246, 0.171

C=C([C@@]1(CCO)C[C@H](S)CCCC[C@@H]1C(=O)OC)[Si](C)(C)C, C17H32O3SSi

54
C17H32O3SSi
C 0.809 0.901 2.087
C 0.833 0.783 0.751
C -0.397 0.390 -0.070
C -0.831 1.676 -0.834
C -0.992 2.972 -0.038
O -1.850 2.931 1.083
C -0.053 -0.667 -1.160
C 1.039 -1.714 -0.881
S 1.141 -2.859 -2.299
C 1.057 -2.449 0.458
C -0.097 -3.391 0.758
C -1.476 -2.739 0.735
C -1.556 -1.434 1.548
C -1.599 -0.068 0.825
C -2.930 0.092 0.110
O -3.730 0.971 0.350
O -3.178 -0.837 -0.821
C -4.436 -0.696 -1.496
Si 2.507 1.314 0.015
C 2.869 3.065 0.566
C 2.647 1.314 -1.856
C 3.837 0.202 0.722
H -0.059 0.695 2.698
H 1.684 1.234 2.634
H -1.742 1.468 -1.403
H -0.068 1.889 -1.586
H -1.314 3.747 -0.742
H -0.023 3.275 0.355
H -2.680 2.507 0.832
H 0.279 -0.137 -2.054
H -0.973 -1.166 -1.455
H 2.003 -1.210 -0.953
H -0.117 -3.312 -2.231
H 1.129 -1.696 1.245
H 1.986 -3.020 0.495
H 0.079 -3.816 1.750
H -0.080 -4.231 0.059
H -1.796 -2.573 -0.289
H -2.192 -3.449 1.151
H -0.728 -1.406 2.258
H -2.460 -1.460 2.161
H -1.678 0.682 1.608
H -4.470 0.249 -2.032
H -5.252 -0.730 -0.780
H -4.488 -1.531 -2.184
H 2.188 3.782 0.106
H 2.787 3.176 1.648
H 3.885 3.342 0.277
H 1.976 2.038 -2.319
H 2.480 0.347 -2.328
H 3.666 1.624 -2.100
H 3.697 -0.845 0.453
H 4.819 0.513 0.361
H 3.849 0.261 1.811

Rotational constants (GHz): 0.284, 0.231, 0.164

C=C([C@@H]1[C@@H](CO)S[C@@H](Br)N(C=O)[C@H]1Cl)N(N)C#N, C9H12BrClN4O2S

30
C9H12BrClN4O2S
C -2.218 0.929 0.864
C -1.313 0.854 -0.116
C -0.008 0.106 0.031
C -0.273 -1.404 0.059
C -1.005 -1.845 -1.209
O -0.330 -1.426 -2.379
S 1.280 -2.368 0.108
C 2.438 -1.121 0.692
Br 3.378 -0.202 -0.799
N 1.857 -0.213 1.608
C 2.382 -0.086 2.882
O 1.918 0.641 3.720
C 0.746 0.617 1.251
Cl 1.290 2.305 0.888
N -1.566 1.382 -1.404
N -0.568 1.685 -2.349
C -2.749 1.967 -1.634
N -3.801 2.435 -1.785
H -3.156 1.448 0.735
H -2.026 0.459 1.816
H 0.617 0.301 -0.835
H -0.868 -1.669 0.933
H -1.137 -2.930 -1.197
H -1.990 -1.383 -1.236
H 0.528 -1.864 -2.390
H 3.241 -1.655 1.189
H 3.257 -0.730 3.044
H 0.117 0.723 2.128
H -0.201 0.812 -2.708
H 0.163 2.230 -1.909

Rotational constants (GHz): 0.393, 0.227, 0.201

C=C([C@@H]1[C@@H](Cl)N(C=O)[C@@H](Br)S[C@@H]1CO)N(N)C#N, C9H12BrClN4O2S

30
C9H12BrClN4O2S
C -1.790 0.151 1.170
C -1.176 0.515 0.045
C 0.032 -0.140 -0.577
C -0.085 -1.665 -0.605
Cl 0.886 -2.295 -2.006
N 0.252 -2.329 0.615
C -0.424 -3.494 0.938
O -0.160 -4.188 1.886
C 1.401 -2.007 1.400
Br 3.059 -2.809 0.662
S 1.584 -0.265 1.722
C 1.368 0.322 0.024
C 1.510 1.833 0.088
O 1.251 2.363 -1.207
N -1.646 1.682 -0.645
N -1.580 1.665 -2.057
C -1.539 2.871 -0.044
N -1.451 3.923 0.446
H -1.411 -0.660 1.771
H -2.657 0.693 1.519
H 0.041 0.158 -1.623
H -1.107 -1.937 -0.848
H -1.248 -3.702 0.242
H 1.290 -2.514 2.353
H 2.176 -0.095 -0.582
H 0.808 2.245 0.818
H 2.524 2.076 0.411
H 1.326 3.318 -1.145
H -2.441 2.056 -2.413
H -0.792 2.228 -2.358

Rotational constants (GHz): 0.499, 0.191, 0.183